Bond strengths, computed (isolated molecules, 298.15 K, some bonds left out, ±0.5 kcal/mol)

CP(C)C(Br)CC(F)F

bond: radicals formed; bond dissociation enthalpy (kcal/mol)
- C-Br: CP(C)[CH]CC(F)F + bromine atom, [Br]; 66.7
- C-P: C[P]C + FC(F)C[CH]Br; 72.6
- C-P: methyl radical, [CH3] + C[P]C(Br)CC(F)F; 75.0
- C-C: CP(C)[CH]Br + [CH2]C(F)F; 87.3
- C-C: [CH2]C(Br)P(C)C + F[CH]F; 93.3
- C-H: CP(C)[C](Br)CC(F)F + hydrogen atom, [H]; 94.3
- C-H: [CH2]P(C)C(Br)CC(F)F + hydrogen atom, [H]; 98.6
- C-H: CP(C)C(Br)[CH]C(F)F + hydrogen atom, [H]; 99.8
- C-H: CP(C)C(Br)C[C](F)F + hydrogen atom, [H]; 102.2
- C-F: CP(C)C(Br)C[CH]F + fluorine atom, [F]; 121.3

CN(C)C1CNC1=O

- C-N: methyl radical, [CH3] + C[N]C1CNC1=O; 76.8
- C-N: C[N]C + O=C1[CH]CN1; 80.7
- C-H: CN(C)[C]1CNC1=O + hydrogen atom, [H]; 86.1
- C-H: [CH2]N(C)C1CNC1=O + hydrogen atom, [H]; 93.4
- C-H: CN(C)C1[CH]NC1=O + hydrogen atom, [H]; 98.5

Cc1ccc(-c2cc(=O)c3ccccc3o2)cc1

- C-H: [CH2]c1ccc(-c2cc(=O)c3ccccc3o2)cc1 + hydrogen atom, [H]; 88.5
- C-C: methyl radical, [CH3] + O=c1cc(-c2cc[c]cc2)oc2ccccc12; 104.0
- C-H: Cc1c[c]c(-c2cc(=O)c3ccccc3o2)cc1 + hydrogen atom, [H]; 112.2
- C-H: Cc1[c]cc(-c2cc(=O)c3ccccc3o2)cc1 + hydrogen atom, [H]; 112.9
- C-H: Cc1ccc(-c2cc(=O)c3cc[c]cc3o2)cc1 + hydrogen atom, [H]; 113.0
- C-H: Cc1ccc(-c2cc(=O)c3c[c]ccc3o2)cc1 + hydrogen atom, [H]; 113.5
- C-H: Cc1ccc(-c2cc(=O)c3ccc[c]c3o2)cc1 + hydrogen atom, [H]; 115.0
- C-H: Cc1ccc(-c2cc(=O)c3[c]cccc3o2)cc1 + hydrogen atom, [H]; 115.3
- C-H: Cc1ccc(-c2[c]c(=O)c3ccccc3o2)cc1 + hydrogen atom, [H]; 115.7
- C-C: Cc1cc[c]cc1 + O=c1c[c]oc2ccccc12; 120.6

CN(C)c1cc(C#N)n[nH]1

- C-N: methyl radical, [CH3] + C[N]c1cc(C#N)n[nH]1; 67.4
- N-H: CN(C)C1=CC(C#N)=N[N]1 + hydrogen atom, [H]; 86.7
- C-H: [CH2]N(C)c1cc(C#N)n[nH]1 + hydrogen atom, [H]; 91.8
- C-N: C[N]C + N#Cc1c[c][nH]n1; 103.1
- C-H: CN(C)c1[c]c(C#N)n[nH]1 + hydrogen atom, [H]; 121.8
- C-C: CN(C)c1c[c]n[nH]1 + [C]#N; 137.0

O=C=CC=CB(O)O

- C-H: O=C=[C]C=CB(O)O + hydrogen atom, [H]; 95.1
- C-H: O=C=C[C]=CB(O)O + hydrogen atom, [H]; 105.2
- C-C: [CH]=C=O + [CH]=CB(O)O; 106.6
- C-H: O=C=CC=[C]B(O)O + hydrogen atom, [H]; 107.4
- O-H: [O]B(O)C=CC=C=O + hydrogen atom, [H]; 115.1
- C-B: [CH]=CC=C=O + O[B]O; 118.8
- B-O: O=C=CC=C[B]O + hydroxyl radical, [OH]; 148.5

CC(N)C(=O)OCC(N)=O

- C-C: methyl radical, [CH3] + N[CH]C(=O)OCC(N)=O; 70.7
- C-H: C[C](N)C(=O)OCC(N)=O + hydrogen atom, [H]; 78.7
- C-N: C[CH]C(=O)OCC(N)=O + amino radical, [NH2]; 80.1
- C-C: [CH2]OC(=O)C(C)N + N[C]=O; 86.0
- C-C: C[CH]N + NC(=O)CO[C]=O; 87.2
- C-H: CC(N)C(=O)O[CH]C(N)=O + hydrogen atom, [H]; 93.1
- C-O: CC(N)[C]=O + NC(=O)C[O]; 97.4
- C-N: CC(N)C(=O)OC[C]=O + amino radical, [NH2]; 99.9
- N-H: CC([NH])C(=O)OCC(N)=O + hydrogen atom, [H]; 101.1
- C-H: [CH2]C(N)C(=O)OCC(N)=O + hydrogen atom, [H]; 102.3
- N-H: CC(N)C(=O)OCC([NH])=O + hydrogen atom, [H]; 113.9

CS(=O)CCc1ccc([N+](=O)[O-])cc1

- C-S: methyl radical, [CH3] + O=[S]CCc1ccc([N+](=O)[O-])cc1; 54.8
- C-S: C[S]=O + [CH2]Cc1ccc([N+](=O)[O-])cc1; 55.2
- C-N: CS(=O)CCc1cc[c]cc1 + O=[N+][O-]; 74.1
- C-C: [CH2]S(C)=O + [CH2]c1ccc([N+](=O)[O-])cc1; 77.7
- C-H: CS(=O)C[CH]c1ccc([N+](=O)[O-])cc1 + hydrogen atom, [H]; 87.2
- C-H: CS(=O)[CH]Cc1ccc([N+](=O)[O-])cc1 + hydrogen atom, [H]; 98.4
- C-H: [CH2]S(=O)CCc1ccc([N+](=O)[O-])cc1 + hydrogen atom, [H]; 100.8
- C-C: [CH2]CS(C)=O + O=[N+]([O-])c1cc[c]cc1; 102.9
- C-H: CS(=O)CCc1[c]cc([N+](=O)[O-])cc1 + hydrogen atom, [H]; 114.0
- C-H: CS(=O)CCc1c[c]c([N+](=O)[O-])cc1 + hydrogen atom, [H]; 115.5

CN(C)CS(=O)(=O)NCC(N)=O

- N-S: CN(C)C[S](=O)=O + [NH]CC(N)=O; 66.3
- C-S: [CH2]N(C)C + NC(=O)CN[S](=O)=O; 67.9
- C-N: methyl radical, [CH3] + C[N]CS(=O)(=O)NCC(N)=O; 80.1
- C-N: C[N]C + [CH2]S(=O)(=O)NCC(N)=O; 83.3
- C-C: [CH2]NS(=O)(=O)CN(C)C + N[C]=O; 84.6
- C-H: CN(C)CS(=O)(=O)N[CH]C(N)=O + hydrogen atom, [H]; 88.0
- C-N: CN(C)CS([NH])(=O)=O + [CH2]C(N)=O; 88.6
- C-H: CN(C)[CH]S(=O)(=O)NCC(N)=O + hydrogen atom, [H]; 91.2
- C-H: [CH2]N(C)CS(=O)(=O)NCC(N)=O + hydrogen atom, [H]; 94.3
- C-N: CN(C)CS(=O)(=O)NC[C]=O + amino radical, [NH2]; 102.0
- N-H: CN(C)CS(=O)(=O)[N]CC(N)=O + hydrogen atom, [H]; 104.0
- N-H: CN(C)CS(=O)(=O)NCC([NH])=O + hydrogen atom, [H]; 113.0